Calculated positions (Å), a molecule relaxed and distorted. Atoms in the order of the SMILES, hydrogens last

# CS(=O)(=O)[C@@H]1C=C[C@@H](C(N)=O)C=C1

Relaxed:
24
positions
C -0.445 1.169 -2.641
S -1.917 0.990 -1.683
O -2.777 0.054 -2.348
O -2.400 2.299 -1.349
C -1.364 0.215 -0.148
C -0.451 1.136 0.593
C 0.797 0.801 0.926
C 1.410 -0.534 0.631
C 1.922 -1.272 1.876
N 1.280 -0.979 3.034
O 2.824 -2.080 1.799
C 0.468 -1.459 -0.086
C -0.781 -1.133 -0.421
H -0.762 1.644 -3.565
H 0.256 1.803 -2.105
H -0.026 0.186 -2.840
H -2.327 0.125 0.369
H -0.839 2.118 0.829
H 1.416 1.520 1.448
H 2.308 -0.403 0.021
H 0.473 -0.384 3.042
H 1.506 -1.520 3.849
H 0.848 -2.449 -0.303
H -1.418 -1.846 -0.926

0.546 eV higher:
24
positions
C -0.445 1.169 -2.641
S -1.917 0.990 -1.683
O -2.777 0.054 -2.348
O -2.361 2.194 -1.376
C -1.364 0.215 -0.148
C -0.451 1.136 0.593
C 0.797 0.801 0.926
C 1.410 -0.534 0.631
C 1.922 -1.272 1.876
N 1.280 -0.979 3.034
O 2.824 -2.080 1.799
C 0.468 -1.459 -0.086
C -0.781 -1.133 -0.421
H -0.762 1.644 -3.565
H 0.256 1.803 -2.105
H -0.026 0.186 -2.840
H -2.327 0.125 0.369
H -0.839 2.118 0.829
H 1.416 1.520 1.448
H 2.308 -0.403 0.021
H 0.473 -0.384 3.042
H 1.506 -1.520 3.849
H 0.848 -2.449 -0.303
H -1.418 -1.846 -0.926